# Reaction enthalpies from bond strengths, calculated (isolated molecules, 298.15 K, bond dissociation enthalpies in kJ/mol, machine-learned potential, ±1.8 kJ/mol)

C=CCC=COCC=C + O (water) → C=CCOC=CO + C=CC (propene); broken C-C in C=CCC=COCC=C 363.0, O-H in O (water) 496.4; formed C-O in C=CCOC=CO 452.5, C-H in C=CC (propene) 365.6; ΔH 859.4 - 818.1 = 41.3 kJ/mol

SCC=CCC1CC1 + [H][H] (hydrogen) → CC=CCS + C1CC1 (cyclopropane); broken C-C in SCC=CCC1CC1 350.0, H-H in [H][H] (hydrogen) 435.4; formed C-H in CC=CCS 364.2, C-H in C1CC1 (cyclopropane) 454.7; ΔH 785.4 - 818.9 = -33.5 kJ/mol

CO[SiH3] + O (water) → OCO[SiH3] + [H][H] (hydrogen); broken C-H in CO[SiH3] 405.1, O-H in O (water) 496.4; formed C-O in OCO[SiH3] 411.8, H-H in [H][H] (hydrogen) 435.4; ΔH 901.5 - 847.2 = 54.3 kJ/mol

C=C[SiH3] + ClCl (chlorine) → Cl (hydrogen chloride) + C=C([SiH3])Cl; broken H-C in C=C[SiH3] 429.2, Cl-Cl in ClCl (chlorine) 242.0; formed H-Cl in Cl (hydrogen chloride) 431.1, C-Cl in C=C([SiH3])Cl 366.8; ΔH 671.2 - 797.9 = -126.7 kJ/mol